Isomers (calculated, isolated molecules, 298.15 K, ±0.2 kcal/mol)

C6H10ClNS

isomer: relative enthalpy (kcal/mol)
C=C[C@@H](N)S/C=C\CCl: 0.0
C=C[C@@H](N)S/C=C/CCl: 0.6

C7H12N2O2

C/N=C(\CCC(C)=O)C(N)=O: 0.0
C/N=C(/CCC(C)=O)C(N)=O: 2.1

C6H12N2O3

NC(=O)[C@@H]1C[C@H](N)[C@@H]1OCO: 1.2
NC(=O)[C@@H]1C[C@@H](N)[C@@H]1OCO: 0.0
NC(=O)[C@@H]1C[C@@H](N)[C@H]1OCO: 1.6
NC(=O)[C@@H]1C[C@H](N)[C@H]1OCO: 0.4